## Geometry (computed, gas phase, Å, at the energy minimum)

23
C10H9NO3
C 0.94 0.21 0.78
C 0.73 -1.15 0.56
H -0.48 -2.87 1.00
H -0.74 1.92 -3.41
C -0.95 0.24 2.29
H 3.04 0.57 0.49
C 0.09 0.90 1.65
C -0.95 0.91 -3.09
H 1.37 -1.68 -0.14
C 0.27 0.25 -2.51
H -1.72 0.95 -2.31
C -1.15 -1.12 2.05
O 2.19 0.63 -1.27
O 1.01 1.21 -1.88
C 2.08 0.92 0.11
H 0.24 1.95 1.81
N -3.10 -2.35 3.23
C -2.23 -1.80 2.71
H 2.01 2.00 0.27
O 0.56 -0.91 -2.57
C -0.31 -1.82 1.18
H -1.32 0.30 -3.91
H -1.61 0.77 2.95

Structure: CC(=O)OOCc1ccc(C#N)cc1